Reaction enthalpies from bond strengths (computed, gas phase, 298.15 K, bond dissociation enthalpies in kJ/mol, machine-learned potential, ±1.8 kJ/mol)

C=CC=CCCl + OO -> O + C=CC=C(O)CCl
Broken: H-C in C=CC=CCCl 457.1, O-O in OO 209.5
Formed: H-O in O 496.4, C-O in C=CC=C(O)CCl 459.0
ΔH = 666.6 - 955.4 = -288.8 kJ/mol

C=CC=CF + O -> C=C(O)C=CF + [H][H]
Broken: C-H in C=CC=CF 430.4, O-H in O 496.4
Formed: C-O in C=C(O)C=CF 430.3, H-H in [H][H] 435.4
ΔH = 926.8 - 865.7 = 61.1 kJ/mol